**Enthalpies of homolysis (calculated, isolated molecules, 298.15 K, some bonds left out, from a machine-learned potential, ±2 kJ/mol)**

O=C(CS)OO:

| bond | radicals formed | enthalpy of homolysis (kJ/mol) |
| --- | --- | --- |
| O-H | [O]OC(=O)CS + hydrogen atom, [H] | 406.8 |
| S-H | O=C(C[S])OO + hydrogen atom, [H] | 369.2 |
| C-H | O=C([CH]S)OO + hydrogen atom, [H] | 352.7 |
| C-O | O=[C]CS + [O]O | 339.3 |
| C-S | [CH2]C(=O)OO + sulfanyl radical, [SH] | 287.4 |
| O-O | [O]C(=O)CS + hydroxyl radical, [OH] | 190.6 |

O=C(C[N+](=O)[O-])OO:

| bond | radicals formed | enthalpy of homolysis (kJ/mol) |
| --- | --- | --- |
| C-H | O=C([CH][N+](=O)[O-])OO + hydrogen atom, [H] | 414.4 |
| O-H | [O]OC(=O)C[N+](=O)[O-] + hydrogen atom, [H] | 403.7 |
| C-O | O=[C]C[N+](=O)[O-] + [O]O | 333.3 |
| C-N | [CH2]C(=O)OO + O=[N+][O-] | 204.1 |
| O-O | [O]C(=O)C[N+](=O)[O-] + hydroxyl radical, [OH] | 194.2 |

O=C(O)CCC(=O)OO:

| bond | radicals formed | enthalpy of homolysis (kJ/mol) |
| --- | --- | --- |
| O-H | [O]C(=O)CCC(=O)OO + hydrogen atom, [H] | 465.7 |
| C-O | O=[C]CCC(=O)OO + hydroxyl radical, [OH] | 462.4 |
| O-H | [O]OC(=O)CCC(=O)O + hydrogen atom, [H] | 407.3 |
| C-H | O=C(O)[CH]CC(=O)OO + hydrogen atom, [H] | 402.7 |
| C-H | O=C(O)C[CH]C(=O)OO + hydrogen atom, [H] | 400.1 |
| C-C | O=[C]O + [CH2]CC(=O)OO | 392.1 |
| C-C | [CH2]C(=O)O + [CH2]C(=O)OO | 347.9 |
| C-O | O=[C]CCC(=O)O + [O]O | 347.5 |
| O-O | [O]C(=O)CCC(=O)O + hydroxyl radical, [OH] | 194.8 |

CC(=O)OOC(=O)CO:

| bond | radicals formed | enthalpy of homolysis (kJ/mol) |
| --- | --- | --- |
| O-H | CC(=O)OOC(=O)C[O] + hydrogen atom, [H] | 457.9 |
| C-H | [CH2]C(=O)OOC(=O)CO + hydrogen atom, [H] | 415.8 |
| C-O | [CH2]C(=O)OOC(C)=O + hydroxyl radical, [OH] | 376.5 |
| C-O | acetyl radical, C[C]=O + [O]OC(=O)CO | 360.6 |
| C-O | CC(=O)O[O] + O=[C]CO | 357.6 |
| C-H | CC(=O)OOC(=O)[CH]O + hydrogen atom, [H] | 355.9 |
| O-O | CC([O])=O + [O]C(=O)CO | 153.5 |

CC(=O)OOC(=O)CS:

| bond | radicals formed | enthalpy of homolysis (kJ/mol) |
| --- | --- | --- |
| C-H | [CH2]C(=O)OOC(=O)CS + hydrogen atom, [H] | 415.8 |
| S-H | CC(=O)OOC(=O)C[S] + hydrogen atom, [H] | 369.5 |
| C-O | acetyl radical, C[C]=O + [O]OC(=O)CS | 362.2 |
| C-H | CC(=O)OOC(=O)[CH]S + hydrogen atom, [H] | 354.5 |
| C-O | CC(=O)O[O] + O=[C]CS | 352.6 |
| C-S | [CH2]C(=O)OOC(C)=O + sulfanyl radical, [SH] | 290.3 |
| O-O | CC([O])=O + [O]C(=O)CS | 145.8 |

CCC(=O)OOC(C)=O:

| bond | radicals formed | enthalpy of homolysis (kJ/mol) |
| --- | --- | --- |
| C-H | [CH2]CC(=O)OOC(C)=O + hydrogen atom, [H] | 427.6 |
| C-H | [CH2]C(=O)OOC(=O)CC + hydrogen atom, [H] | 415.7 |
| C-H | C[CH]C(=O)OOC(C)=O + hydrogen atom, [H] | 393.8 |
| C-C | methyl radical, [CH3] + [CH2]C(=O)OOC(C)=O | 365.9 |
| C-O | CC[C]=O + CC(=O)O[O] | 358.3 |
| C-O | CCC(=O)O[O] + acetyl radical, C[C]=O | 358.1 |
| O-O | CCC([O])=O + CC([O])=O | 147.2 |

C#CCOOC(C)=O:

| bond | radicals formed | enthalpy of homolysis (kJ/mol) |
| --- | --- | --- |
| C-H | [C]#CCOOC(C)=O + hydrogen atom, [H] | 558.6 |
| C-H | C#CCOOC([CH2])=O + hydrogen atom, [H] | 416.5 |
| C-O | C#CCO[O] + acetyl radical, C[C]=O | 327.4 |
| C-O | C#C[CH2] + CC(=O)O[O] | 256.3 |
| O-O | C#CC[O] + CC([O])=O | 151.7 |

CC(=O)OOCB(O)O:

| bond | radicals formed | enthalpy of homolysis (kJ/mol) |
| --- | --- | --- |
| B-O | CC(=O)OOC[B]O + hydroxyl radical, [OH] | 625.4 |
| O-H | CC(=O)OOCB([O])O + hydrogen atom, [H] | 486.3 |
| C-H | [CH2]C(=O)OOCB(O)O + hydrogen atom, [H] | 414.1 |
| C-O | acetyl radical, C[C]=O + [O]OCB(O)O | 332.7 |
| C-O | CC(=O)O[O] + [CH2]B(O)O | 301.9 |
| O-O | CC([O])=O + [O]CB(O)O | 146.0 |